Calculated conformers (gas phase, atoms numbered as in the SMILES, hydrogens last, machine-learned potential, ±0.1 kcal/mol):

C[C@@]1(S(C)(=O)=O)N[C@@H](C=O)CS1

conformer  shape                                                               ΔE (kcal/mol)
1          C1-C2-S3-C4 64°; N7-C8-C9-O10 7°; hydrogen bond N7-H···O10 2.13 Å   0.00
2          C1-C2-S3-C4 -71°; N7-C8-C9-O10 4°; hydrogen bond N7-H···O10 2.13 Å  1.18
3          C1-C2-S3-C4 -179°; N7-C8-C9-O10 -14°                                2.62
4          C1-C2-S3-C4 60°; N7-C8-C9-O10 133°                                  3.30

C[C@@]1(S(C)(=O)=O)OC[C@@H](Sc2cnsn2)CS1

conformer  shape                                                                                                                 ΔE (kcal/mol)
1          C1-C2-S3-C4 168°; C8-C9-S10-C11 -77°; C9-S10-C11-C12 178°; C1 on C2 axial; S3 on C2 equatorial; S10 on C9 equatorial  0.00
2          C1-C2-S3-C4 168°; C8-C9-S10-C11 67°; C9-S10-C11-C12 176°; C1 on C2 axial; S3 on C2 equatorial; S10 on C9 equatorial   0.28
3          C1-C2-S3-C4 72°; C8-C9-S10-C11 -161°; C9-S10-C11-C12 179°                                                             0.49
4          C1-C2-S3-C4 72°; C8-C9-S10-C11 -72°; C9-S10-C11-C12 -180°                                                             0.54
5          C1-C2-S3-C4 55°; C8-C9-S10-C11 -73°; C9-S10-C11-C12 -180°                                                             1.30